## Bonds broken and formed (computed, gas phase, 298.15 K, bond dissociation enthalpies in kJ/mol, ±1.9 kJ/mol)

CCC(OC)OC + methane (C) → CCC(C)OC + methanol (CO)
Broken: C-O in CCC(OC)OC 373, C-H in methane (C) 438
Formed: C-C in CCC(C)OC 361, O-H in methanol (CO) 438
ΔH = 811 - 799 = 12 kJ/mol